## Computed bond lengths and angles (isolated molecules, atoms numbered as in the SMILES, hydrogens last)

### C/C(=C/C(=O)O)C1CC1

bond: length (Å)
C1-C2: 1.501
C2=C3: 1.348
C3-C4: 1.468
C4=O5: 1.209
C4-O6: 1.356
C2-C7: 1.475
C7-C8: 1.512
C8-C9: 1.493
C9-C7: 1.517

angle: value (degrees)
C1-C2-C3: 118.4
C1-C2-C7: 118.0
C3-C2-C7: 123.6
C2-C3-C4: 126.3
C3-C4-O5: 128.7
C3-C4-O6: 110.2
O5-C4-O6: 121.1
C2-C7-C8: 120.9
C2-C7-C9: 119.6
C8-C7-C9: 59.1
C7-C8-C9: 60.6
C8-C9-C7: 60.3

### C/C(=C/C(=O)O)CCO

bond: length (Å)
C1-C2: 1.497
C2=C3: 1.343
C3-C4: 1.467
C4=O5: 1.214
C4-O6: 1.347
C2-C7: 1.501
C7-C8: 1.530
C8-O9: 1.409

angle: value (degrees)
C1-C2-C3: 119.8
C1-C2-C7: 115.4
C3-C2-C7: 124.7
C2-C3-C4: 125.1
C3-C4-O5: 127.8
C3-C4-O6: 111.1
O5-C4-O6: 121.1
C2-C7-C8: 112.6
C7-C8-O9: 113.0